## Bond lengths and angles (computed, isolated molecules, atoms numbered as in the SMILES, hydrogens last)

### COC[C@H](Cc1ccccc1)c1ccccc1

bond	length (Å)
C1-O2	1.408
O2-C3	1.412
C3-C4	1.518
C4-C5	1.548
C5-C6	1.503
C6:C7	1.395
C7:C8	1.391
C8:C9	1.391
C9:C10	1.391
C10:C11	1.391
C4-C12	1.510
C12:C13	1.396
C13:C14	1.392
C14:C15	1.389
C15:C16	1.391
C16:C17	1.390
C11:C6	1.396
C17:C12	1.396

angle	value (degrees)
C1-O2-C3	111.1
O2-C3-C4	108.5
C3-C4-C5	112.0
C3-C4-C12	112.1
C5-C4-C12	111.9
C4-C5-C6	114.0
C5-C6-C7	121.2
C5-C6-C11	120.3
C7-C6-C11	118.5
C6-C7-C8	120.8
C7-C8-C9	120.2
C8-C9-C10	119.6
C9-C10-C11	120.1
C10-C11-C6	120.9

### COC[C@H](F)c1ccccc1

bond	length (Å)
C1-O2	1.409
O2-C3	1.403
C3-C4	1.510
C4-F5	1.387
C4-C6	1.504
C6:C7	1.392
C7:C8	1.391
C8:C9	1.390
C9:C10	1.391
C10:C11	1.389
C11:C6	1.394

angle	value (degrees)
C1-O2-C3	111.4
O2-C3-C4	109.0
C3-C4-F5	108.4
C3-C4-C6	111.2
F5-C4-C6	110.0
C4-C6-C7	120.9
C4-C6-C11	119.6
C7-C6-C11	119.5
C6-C7-C8	120.1
C7-C8-C9	120.3
C8-C9-C10	119.8
C9-C10-C11	120.0
C10-C11-C6	120.4

### COC[C@H](OC)c1ccccc1

bond	length (Å)
C1-O2	1.408
O2-C3	1.406
C3-C4	1.519
C4-O5	1.413
O5-C6	1.413
C4-C7	1.511
C7:C8	1.394
C8:C9	1.390
C9:C10	1.391
C10:C11	1.390
C11:C12	1.391
C12:C7	1.392

angle	value (degrees)
C1-O2-C3	111.5
O2-C3-C4	108.0
C3-C4-O5	105.4
C3-C4-C7	111.5
O5-C4-C7	112.8
C4-O5-C6	112.5
C4-C7-C8	120.2
C4-C7-C12	120.5
C8-C7-C12	119.3
C7-C8-C9	120.4
C8-C9-C10	120.1
C9-C10-C11	119.7
C10-C11-C12	120.0
C11-C12-C7	120.5

### COC[C@H](c1ccccc1)C1CC1

bond	length (Å)
C1-O2	1.407
O2-C3	1.411
C3-C4	1.523
C4-C5	1.512
C5:C6	1.398
C6:C7	1.390
C7:C8	1.391
C8:C9	1.389
C9:C10	1.392
C4-C11	1.512
C11-C12	1.497
C12-C13	1.508
C10:C5	1.394
C13-C11	1.501

angle	value (degrees)
C1-O2-C3	111.5
O2-C3-C4	110.0
C3-C4-C5	113.4
C3-C4-C11	111.1
C5-C4-C11	111.7
C4-C5-C6	121.7
C4-C5-C10	119.8
C6-C5-C10	118.5
C5-C6-C7	120.5
C6-C7-C8	120.5
C7-C8-C9	119.5
C8-C9-C10	119.9
C9-C10-C5	121.1
C4-C11-C12	118.7